Calculated positions (Å) and forces (kcal/mol/Å, ±0.2), one bond to hydrogen stretched or pressed. Atoms in the order of the SMILES, hydrogens last

molecule,bond,relaxed length (Å),length (Å),"force on H, away from its neighbour (kcal/mol/Å)",energy above the relaxed shape (kcal/mol)
CCC(=O)N(C)CC(F)F,C7–H20,1.088,0.957,149.1,8.6

CCC(=O)N(C)CC(F)F

21
positions, forces
C -1.811 -1.717 1.806 0.0 -0.7 -0.4
C -1.483 -0.443 1.050 -0.4 0.6 -0.1
C -0.030 -0.403 0.622 -0.1 0.8 -0.7
O 0.750 -1.302 0.897 0.0 -0.5 0.3
N 0.387 0.692 -0.083 -1.8 -3.1 1.8
C -0.511 1.704 -0.610 0.9 0.0 -0.9
C 1.764 0.697 -0.526 -36.6 -132.2 33.0
C 1.970 -0.170 -1.743 -1.0 -4.4 0.7
F 3.271 -0.100 -2.125 0.0 0.6 0.0
F 1.221 0.307 -2.779 0.1 0.6 0.3
H -1.189 -1.814 2.691 0.2 0.2 0.3
H -1.629 -2.591 1.184 -0.1 0.2 0.2
H -2.856 -1.716 2.109 0.0 0.0 0.0
H -2.114 -0.348 0.163 0.2 0.0 0.3
H -1.691 0.435 1.666 0.0 -0.3 -0.2
H 0.030 2.645 -0.687 -0.1 0.3 -0.1
H -1.350 1.854 0.061 -0.1 0.2 0.2
H -0.886 1.444 -1.601 0.0 0.1 0.3
H 2.402 0.320 0.270 -0.9 -1.9 -0.2
H 2.021 1.592 -0.749 39.3 139.7 -34.4
H 1.704 -1.212 -1.584 0.3 0.0 -0.4